## Effects of one substituent (computed, gas phase, 298.15 K, from a machine-learned potential, ±0.5 kcal/mol)

### Bond dissociation enthalpy

substituent: molecule, product, bond dissociation enthalpy (kcal/mol)
- vinyl: C=CCOC(=O)C(N)C=C, C=C[CH]C(=O)OCC=C + [NH2], 69.3
- amino: C=CCOC(=O)C(N)N, C=CCOC(=O)[CH]N + [NH2], 69.4
- phenyl: C=CCOC(=O)C(N)c1ccccc1, C=CCOC(=O)[CH]c1ccccc1 + [NH2], 70.4
- ethynyl: C#CC(N)C(=O)OCC=C, C#C[CH]C(=O)OCC=C + [NH2], 70.5
- dimethylamino: C=CCOC(=O)C(N)N(C)C, C=CCOC(=O)[CH]N(C)C + [NH2], 70.6
- acetamido: C=CCOC(=O)C(N)NC(C)=O, C=CCOC(=O)[CH]NC(C)=O + [NH2], 71.4
- mercapto: C=CCOC(=O)C(N)S, C=CCOC(=O)[CH]S + [NH2], 72.8
- methylthio: C=CCOC(=O)C(N)SC, C=CCOC(=O)[CH]SC + [NH2], 74.0
- cyano: C=CCOC(=O)C(N)C#N, C=CCOC(=O)[CH]C#N + [NH2], 75.2
- hydroxy: C=CCOC(=O)C(N)O, C=CCOC(=O)[CH]O + [NH2], 75.5
- cyclopropyl: C=CCOC(=O)C(N)C1CC1, C=CCOC(=O)[CH]C1CC1 + [NH2], 77.1
- formyl: C=CCOC(=O)C(N)C=O, C=CCOC(=O)[CH]C=O + [NH2], 78.0
- carbamoyl: C=CCOC(=O)C(N)C(N)=O, C=CCOC(=O)[CH]C(N)=O + [NH2], 78.9
- acetyl: C=CCOC(=O)C(N)C(C)=O, C=CCOC(=O)[CH]C(C)=O + [NH2], 79.2
- methoxy: C=CCOC(=O)C(N)OC, C=CCOC(=O)[CH]OC + [NH2], 79.5
- carboxy: C=CCOC(=O)C(N)C(=O)O, C=CCOC(=O)[CH]C(=O)O + [NH2], 79.8
- methyl: C=CCOC(=O)C(C)N, C=CCOC(=O)[CH]C + [NH2], 80.0
- ethyl: C=CCOC(=O)C(N)CC, C=CCOC(=O)[CH]CC + [NH2], 80.6
- isopropyl: C=CCOC(=O)C(N)C(C)C, C=CCOC(=O)[CH]C(C)C + [NH2], 80.7
- tert-butyl: C=CCOC(=O)C(N)C(C)(C)C, C=CCOC(=O)[CH]C(C)(C)C + [NH2], 80.9
- benzyl: C=CCOC(=O)C(N)Cc1ccccc1, C=CCOC(=O)[CH]Cc1ccccc1 + [NH2], 81.5
- aminomethyl: C=CCOC(=O)C(N)CN, C=CCOC(=O)[CH]CN + [NH2], 81.6
- methoxycarbonyl: C=CCOC(=O)C(N)C(=O)OC, C=CCOC(=O)[CH]C(=O)OC + [NH2], 81.9
- H: C=CCOC(=O)CN, [CH2]C(=O)OCC=C + [NH2], 82.4
- hydroxymethyl: C=CCOC(=O)C(N)CO, C=CCOC(=O)[CH]CO + [NH2], 82.7
- chloro: C=CCOC(=O)C(N)Cl, C=CCOC(=O)[CH]Cl + [NH2], 83.8
- acetoxy: C=CCOC(=O)C(N)OC(C)=O, C=CCOC(=O)[CH]OC(C)=O + [NH2], 84.0
- bromo: C=CCOC(=O)C(N)Br, C=CCOC(=O)[CH]Br + [NH2], 85.6
- trifluoromethyl: C=CCOC(=O)C(N)C(F)(F)F, C=CCOC(=O)[CH]C(F)(F)F + [NH2], 85.8
- methylsulfonyl: C=CCOC(=O)C(N)S(C)(=O)=O, C=CCOC(=O)[CH]S(C)(=O)=O + [NH2], 87.8
- fluoro: C=CCOC(=O)C(N)F, C=CCOC(=O)[CH]F + [NH2], 88.7
- nitro: C=CCOC(=O)C(N)[N+](=O)[O-], C=CCOC(=O)[CH][N+](=O)[O-] + [NH2], 90.5

### Deprotonation enthalpy

substituent: molecule, product, deprotonation enthalpy (kcal/mol)
- carboxy: CCCNC(=O)C(N)C(=O)O, CCC[N-]C(=O)C(N)C(=O)O, 339.3
- cyano: CCCNC(=O)C(N)C#N, CCC[N-]C(=O)C(N)C#N, 344.4
- nitro: CCCNC(=O)C(N)[N+](=O)[O-], CCC[N-]C(=O)C(N)[N+](=O)[O-], 344.5
- methylsulfonyl: CCCNC(=O)C(N)S(C)(=O)=O, CCC[N-]C(=O)C(N)S(C)(=O)=O, 344.9
- bromo: CCCNC(=O)C(N)Br, CCC[N-]C(=O)C(N)Br, 347.2
- carbamoyl: CCCNC(=O)C(N)C(N)=O, CCC[N-]C(=O)C(N)C(N)=O, 348.3
- trifluoromethyl: CCCNC(=O)C(N)C(F)(F)F, CCC[N-]C(=O)C(N)C(F)(F)F, 348.4
- formyl: CCCNC(=O)C(N)C=O, CCC[N-]C(=O)C(N)C=O, 349.3
- chloro: CCCNC(=O)C(N)Cl, CCC[N-]C(=O)C(N)Cl, 349.5
- acetyl: CCCNC(=O)C(N)C(C)=O, CCC[N-]C(=O)C(N)C(C)=O, 350.0
- methoxycarbonyl: CCCNC(=O)C(N)C(=O)OC, CCC[N-]C(=O)C(N)C(=O)OC, 350.5
- fluoro: CCCNC(=O)C(N)F, CCC[N-]C(=O)C(N)F, 352.4
- acetamido: CCCNC(=O)C(N)NC(C)=O, CCC[N-]C(=O)C(N)NC(C)=O, 352.6
- hydroxy: CCCNC(=O)C(N)O, CCC[N-]C(=O)C(N)O, 352.8
- methylthio: CCCNC(=O)C(N)SC, CCC[N-]C(=O)C(N)SC, 352.9
- hydroxymethyl: CCCNC(=O)C(N)CO, CCC[N-]C(=O)C(N)CO, 352.9
- phenyl: CCCNC(=O)C(N)c1ccccc1, CCC[N-]C(=O)C(N)c1ccccc1, 353.0
- ethynyl: C#CC(N)C(=O)NCCC, C#CC(N)C(=O)[N-]CCC, 353.1
- mercapto: CCCNC(=O)C(N)S, CCC[N-]C(=O)C(N)S, 353.4
- 2-oxopropyl: CCCNC(=O)C(N)CC(C)=O, CCC[N-]C(=O)C(N)CC(C)=O, 354.5
- acetoxy: CCCNC(=O)C(N)OC(C)=O, CCC[N-]C(=O)C(N)OC(C)=O, 355.0
- tert-butyl: CCCNC(=O)C(N)C(C)(C)C, CCC[N-]C(=O)C(N)C(C)(C)C, 355.0
- benzyl: CCCNC(=O)C(N)Cc1ccccc1, CCC[N-]C(=O)C(N)Cc1ccccc1, 355.4
- cyclobutyl: CCCNC(=O)C(N)C1CCC1, CCC[N-]C(=O)C(N)C1CCC1, 355.4
- vinyl: C=CC(N)C(=O)NCCC, C=CC(N)C(=O)[N-]CCC, 355.4
- methoxy: CCCNC(=O)C(N)OC, CCC[N-]C(=O)C(N)OC, 355.4
- amino: CCCNC(=O)C(N)N, CCC[N-]C(=O)C(N)N, 355.6
- aminomethyl: CCCNC(=O)C(N)CN, CCC[N-]C(=O)C(N)CN, 356.3
- ethyl: CCCNC(=O)C(N)CC, CCC[N-]C(=O)C(N)CC, 356.3
- isopropyl: CCCNC(=O)C(N)C(C)C, CCC[N-]C(=O)C(N)C(C)C, 356.3
- dimethylamino: CCCNC(=O)C(N)N(C)C, CCC[N-]C(=O)C(N)N(C)C, 356.5
- cyclopropyl: CCCNC(=O)C(N)C1CC1, CCC[N-]C(=O)C(N)C1CC1, 356.6
- methyl: CCCNC(=O)C(C)N, CCC[N-]C(=O)C(C)N, 357.6
- H: CCCNC(=O)CN, CCC[N-]C(=O)CN, 358.2

substituent: molecule, product, deprotonation enthalpy (kcal/mol)
- nitro: O=[N+]([O-])CCCCCl, O=[N+]([O-])[CH-]CCCCl, 350.7
- peroxycarboxy: O=C(CCCCCl)OO, O=C([CH-]CCCCl)OO, 352.1
- formyl: O=CCCCCCl, O=C[CH-]CCCCl, 355.9
- acetyl: CC(=O)CCCCCl, CC(=O)[CH-]CCCCl, 357.9
- methylsulfonyl: CS(=O)(=O)CCCCCl, CS(=O)(=O)[CH-]CCCCl, 363.0
- methoxycarbonyl: COC(=O)CCCCCl, COC(=O)[CH-]CCCCl, 364.0
- carboxy: O=C(O)CCCCCl, O=C(O)[CH-]CCCCl, 364.2
- carbamoyl: NC(=O)CCCCCl, NC(=O)[CH-]CCCCl, 366.8
- cyano: N#CCCCCCl, N#C[CH-]CCCCl, 368.3